## Effects of one substituent, calculated (isolated molecules, 298.15 K, ±0.5 kcal/mol)

### Bond dissociation enthalpy

substituent,molecule,product,bond dissociation enthalpy (kcal/mol)
cyclobutyl,C1CCC(C2CCC2)C1 (cyclobutylcyclopentane),[CH]1CCC(C2CCC2)C1 + [H],95.9
ethyl,CCC1CCCC1 (ethylcyclopentane),CCC1C[CH]CC1 + [H],96.0
allyl,C=CCC1CCCC1 (allylcyclopentane),C=CCC1C[CH]CC1 + [H],96.1
H,C1CCCC1 (cyclopentane),[CH]1CCCC1 + [H],96.1
2-thienyl,c1csc(C2CCCC2)c1 ((2-thienyl)cyclopentane),[CH]1CCC(c2cccs2)C1 + [H],96.1
propargyl,C#CCC1CCCC1 (propargylcyclopentane),C#CCC1C[CH]CC1 + [H],96.2
4-nitrophenyl,O=[N+]([O-])c1ccc(C2CCCC2)cc1 ((4-nitrophenyl)cyclopentane),O=[N+]([O-])c1ccc(C2C[CH]CC2)cc1 + [H],96.2
trimethylsilyl,C[Si](C)(C)C1CCCC1 (trimethylsilylcyclopentane),C[Si](C)(C)C1C[CH]CC1 + [H],96.2
silyl,[SiH3]C1CCCC1 (silylcyclopentane),[SiH3]C1C[CH]CC1 + [H],96.3
trifluoromethyl,FC(F)(F)C1CCCC1 (trifluoromethylcyclopentane),FC(F)(F)C1C[CH]CC1 + [H],96.3
2-furyl,c1coc(C2CCCC2)c1 ((2-furyl)cyclopentane),[CH]1CCC(c2ccco2)C1 + [H],96.3
isopropenyl,C=C(C)C1CCCC1 (isopropenylcyclopentane),C=C(C)C1C[CH]CC1 + [H],96.5
acetoxy,CC(=O)OC1CCCC1 (acetoxycyclopentane),CC(=O)OC1C[CH]CC1 + [H],96.6
amino,NC1CCCC1 (aminocyclopentane),NC1C[CH]CC1 + [H],96.6
hydroxy,OC1CCCC1 (hydroxycyclopentane),OC1C[CH]CC1 + [H],96.6
carboxy,O=C(O)C1CCCC1 (carboxycyclopentane),O=C(O)C1C[CH]CC1 + [H],96.8
formyl,O=CC1CCCC1 (formylcyclopentane),O=CC1C[CH]CC1 + [H],96.9
bromo,BrC1CCCC1 (bromocyclopentane),BrC1C[CH]CC1 + [H],96.9
carbamoyl,NC(=O)C1CCCC1 (carbamoylcyclopentane),NC(=O)C1C[CH]CC1 + [H],97.1
methylsulfinyl,CS(=O)C1CCCC1 (methylsulfinylcyclopentane),CS(=O)C1C[CH]CC1 + [H],97.8

### Deprotonation enthalpy

substituent,molecule,product,deprotonation enthalpy (kcal/mol)
nitro,O=C(C[N+](=O)[O-])c1cccc(CO)c1,O=C([CH-][N+](=O)[O-])c1cccc(CO)c1,330.3
formyl,O=CCC(=O)c1cccc(CO)c1,O=C[CH-]C(=O)c1cccc(CO)c1,331.8
cyano,N#CCC(=O)c1cccc(CO)c1,N#C[CH-]C(=O)c1cccc(CO)c1,332.9
methylsulfonyl,CS(=O)(=O)CC(=O)c1cccc(CO)c1,CS(=O)(=O)[CH-]C(=O)c1cccc(CO)c1,334.1
carbamoyl,NC(=O)CC(=O)c1cccc(CO)c1,NC(=O)[CH-]C(=O)c1cccc(CO)c1,334.1
acetyl,CC(=O)CC(=O)c1cccc(CO)c1,CC(=O)[CH-]C(=O)c1cccc(CO)c1,335.4
trifluoromethyl,O=C(CC(F)(F)F)c1cccc(CO)c1,O=C([CH-]C(F)(F)F)c1cccc(CO)c1,341.9
ethynyl,C#CCC(=O)c1cccc(CO)c1,C#C[CH-]C(=O)c1cccc(CO)c1,343.2
phenyl,O=C(Cc1ccccc1)c1cccc(CO)c1,O=C([CH-]c1ccccc1)c1cccc(CO)c1,343.4
vinyl,C=CCC(=O)c1cccc(CO)c1,C=C[CH-]C(=O)c1cccc(CO)c1,344.5
acetamido,CC(=O)NCC(=O)c1cccc(CO)c1,CC(=O)N[CH-]C(=O)c1cccc(CO)c1,344.5
methylthio,CSCC(=O)c1cccc(CO)c1,CS[CH-]C(=O)c1cccc(CO)c1,348.9
hydroxymethyl,O=C(CCO)c1cccc(CO)c1,O=C([CH-]CO)c1cccc(CO)c1,350.0
hydroxy,O=C(CO)c1cccc(CO)c1,O=C([CH-]O)c1cccc(CO)c1,351.0
acetoxy,CC(=O)OCC(=O)c1cccc(CO)c1,CC(=O)O[CH-]C(=O)c1cccc(CO)c1,352.2
fluoro,O=C(CF)c1cccc(CO)c1,O=C([CH-]F)c1cccc(CO)c1,354.4
amino,NCC(=O)c1cccc(CO)c1,N[CH-]C(=O)c1cccc(CO)c1,354.7
dimethylamino,CN(C)CC(=O)c1cccc(CO)c1,CN(C)[CH-]C(=O)c1cccc(CO)c1,355.7
aminomethyl,NCCC(=O)c1cccc(CO)c1,NC[CH-]C(=O)c1cccc(CO)c1,355.7
H,CC(=O)c1cccc(CO)c1,[CH2-]C(=O)c1cccc(CO)c1,359.7